**Conformers, calculated (isolated molecules, atoms numbered as in the SMILES, hydrogens last, ±0.4 kJ/mol)**

**CC(=O)Nc1nncc(Cl)n1**

conformer: shape | energy above the lowest (kJ/mol)
1: C1-C2-N4-C5 1°; C2-N4-C5-N6 -1° | 0.0
2: C1-C2-N4-C5 1°; C2-N4-C5-N6 180° | 0.3
3: C1-C2-N4-C5 180°; C2-N4-C5-N6 166° | 12.5
4: C1-C2-N4-C5 -179°; C2-N4-C5-N6 18° | 18.4

**C=C[C@H](C[C@H](C=C)C(N)=O)[Si](C)(C)C**

1: C1-C2-C3-C4 -134°; C2-C3-C4-C5 59°; C3-C4-C5-C6 -180°; C4-C5-C6-C7 113°; C4-C5-C8-N9 -114° | 0.0
2: C1-C2-C3-C4 21°; C2-C3-C4-C5 67°; C3-C4-C5-C6 -176°; C4-C5-C6-C7 116°; C4-C5-C8-N9 -132° | 3.3
3: C1-C2-C3-C4 -133°; C2-C3-C4-C5 54°; C3-C4-C5-C6 47°; C4-C5-C6-C7 119°; C4-C5-C8-N9 154° | 5.6
4: C1-C2-C3-C4 19°; C2-C3-C4-C5 167°; C3-C4-C5-C6 -63°; C4-C5-C6-C7 129°; C4-C5-C8-N9 148° | 9.8